Conformers of COC[C@](O)(C#N)C[Si](C)(C)C (computed, gas phase, atoms numbered as in the SMILES, hydrogens last, ±0.4 kJ/mol):

conformer	shape	relative energy (kJ/mol)
1	C1-O2-C3-C4 179°; O2-C3-C4-O5 54°; C3-C4-O5-H18 -45°; C3-C4-C8-Si9 -165°; C4-C8-Si9-C10 -43°; hydrogen bond O5-H···O2 2.18 Å	0.00
2	C1-O2-C3-C4 180°; O2-C3-C4-O5 53°; C3-C4-O5-H18 -45°; C3-C4-C8-Si9 173°; C4-C8-Si9-C10 37°; hydrogen bond O5-H···O2 2.17 Å	2.38
3	C1-O2-C3-C4 -177°; O2-C3-C4-O5 51°; C3-C4-O5-H18 -45°; C3-C4-C8-Si9 -85°; C4-C8-Si9-C10 166°; hydrogen bond O5-H···O2 2.15 Å	4.27
4	C1-O2-C3-C4 180°; O2-C3-C4-O5 51°; C3-C4-O5-H18 -46°; C3-C4-C8-Si9 54°; C4-C8-Si9-C10 167°; hydrogen bond O5-H···O2 2.15 Å	4.61
5	C1-O2-C3-C4 -177°; O2-C3-C4-O5 57°; C3-C4-O5-H18 -48°; C3-C4-C8-Si9 -56°; C4-C8-Si9-C10 -41°; hydrogen bond O5-H···O2 2.23 Å	7.94